Geometry (calculated, gas phase, Å, at the energy minimum)

19
C7H8O3S
H -1.768 0.237 0.491
O -0.959 2.070 0.943
C -0.143 0.600 -0.776
S -1.231 -2.363 2.081
C 1.564 0.731 -2.132
H 0.295 -1.765 0.389
H 0.560 0.026 -3.923
O 0.479 0.594 2.555
H -1.094 -1.940 3.343
C 0.228 -1.492 1.440
C -0.586 0.177 -1.986
H 1.125 -1.805 1.967
H -1.587 -0.144 -2.215
H -0.418 2.182 1.737
C 0.030 -0.010 1.607
C -0.794 0.734 0.557
O 1.176 0.935 -0.846
C 0.533 0.267 -2.876
H 2.589 0.965 -2.356
SMILES: O=C(CS)[C@@H](O)c1ccco1

44
C16H21F5O2
F -0.742 -4.994 1.836
O -1.155 -0.771 -0.715
C -0.977 4.006 -1.546
H 1.031 -4.259 2.355
H -3.305 3.245 0.911
C 0.056 -3.918 2.008
F 3.359 -3.687 0.969
H -3.525 3.537 -0.811
H 1.154 -1.203 -1.146
F -0.511 -3.151 2.987
H 1.841 -3.324 -1.900
C -0.872 -0.119 0.269
H -0.879 -2.895 0.394
C -0.518 2.396 0.258
C 0.414 2.182 -0.948
H -2.511 1.330 -1.338
H 0.075 2.631 1.142
C -2.722 1.557 -0.291
C 0.956 -1.825 0.919
C 3.183 -3.811 -0.356
O 0.801 -3.900 -0.238
H 0.877 3.521 -2.626
F 3.243 -5.108 -0.645
C 1.876 -3.190 -0.819
C 0.152 -0.586 1.284
H -1.117 5.069 -1.735
H 1.107 4.228 -1.026
H 1.670 -1.998 1.728
H -1.759 1.260 1.610
H -0.036 1.473 -1.647
H -3.600 0.981 -0.004
H -1.556 3.459 -2.295
C -1.495 1.225 0.549
H 0.827 0.251 1.481
C 0.478 3.555 -1.613
H -0.384 -0.754 2.223
C 0.134 -3.105 0.739
C -1.439 3.595 -0.139
H -1.296 4.430 0.547
C 1.735 -1.733 -0.397
C -2.876 3.061 -0.076
F 4.221 -3.212 -0.953
H 2.698 -1.240 -0.280
H 1.390 1.788 -0.662
SMILES: O=C(C[C@@H]1C[C@@H](C(F)(F)F)O[C@H]1C(F)F)[C@@H]1CC[C@@H]2CCC[C@@H]21